Enthalpies of homolysis, calculated (gas phase, 298.15 K, some bonds left out, ±1.8 kJ/mol)

**Nc1ccnnn1**

bond: radicals formed | enthalpy of homolysis (kJ/mol)
C-H: Nc1[c]cnnn1 + hydrogen atom, [H] | 462
C-H: Nc1c[c]nnn1 + hydrogen atom, [H] | 453
C-N: amino radical, [NH2] + [c]1ccnnn1 | 450
N-H: [NH]c1ccnnn1 + hydrogen atom, [H] | 421

**Nc1ccoc1S**

C-H: Nc1[c]coc1S + hydrogen atom, [H] | 501
C-H: Nc1c[c]oc1S + hydrogen atom, [H] | 497
C-S: Nc1[c]occ1 + sulfanyl radical, [SH] | 404
N-H: [NH]c1ccoc1S + hydrogen atom, [H] | 370
S-H: Nc1ccoc1[S] + hydrogen atom, [H] | 275

**Nc1cn[nH]c1**

C-H: Nc1[c][nH]nc1 + hydrogen atom, [H] | 502
C-H: Nc1[c]n[nH]c1 + hydrogen atom, [H] | 492
C-N: amino radical, [NH2] + [c]1cn[nH]c1 | 444
N-H: NC1=C[N]N=C1 + hydrogen atom, [H] | 386
N-H: [NH]c1cn[nH]c1 + hydrogen atom, [H] | 365

**Nc1cn[nH]c1[N+](=O)[O-]**

C-H: Nc1[c]n[nH]c1[N+](=O)[O-] + hydrogen atom, [H] | 496
C-N: amino radical, [NH2] + O=[N+]([O-])c1[c]cn[nH]1 | 476
N-H: NC1=C([N+](=O)[O-])[N]N=C1 + hydrogen atom, [H] | 395
N-H: [NH]c1cn[nH]c1[N+](=O)[O-] + hydrogen atom, [H] | 386
C-N: Nc1[c][nH]nc1 + O=[N+][O-] | 345